Bond dissociation enthalpies, computed (isolated molecules, 298.15 K, ±2 kJ/mol):

C=CC(COC)OCC=CC(=O)OC

| bond | radicals formed | bond dissociation enthalpy (kJ/mol) |
| --- | --- | --- |
| C-H | C=CC(COC)OCC=[C]C(=O)OC + [H] | 469.9 |
| C-H | [CH]=CC(COC)OCC=CC(=O)OC + [H] | 465.2 |
| C-H | C=CC(COC)OC[C]=CC(=O)OC + [H] | 459.7 |
| C-H | C=[C]C(COC)OCC=CC(=O)OC + [H] | 459.3 |
| C-C | [CH]=CCOC(C=C)COC + CO[C]=O | 443.8 |
| C-C | [CH2]OC(C=C)COC + [CH]=CC(=O)OC | 415.7 |
| C-O | C=CC(COC)OCC=C[C]=O + C[O] | 415.2 |
| C-H | [CH2]OC(=O)C=CCOC(C=C)COC + [H] | 409.3 |
| C-C | [CH]=C + COC[CH]OCC=CC(=O)OC | 408.3 |
| C-H | [CH2]OCC(C=C)OCC=CC(=O)OC + [H] | 403.8 |
| C-H | C=CC([CH]OC)OCC=CC(=O)OC + [H] | 395.1 |
| C-O | C=CC(COC)OCC=CC([O])=O + [CH3] | 360.0 |
| C-O | [CH2]C(C=C)OCC=CC(=O)OC + C[O] | 357.0 |
| C-O | C=CC(C[O])OCC=CC(=O)OC + [CH3] | 349.3 |
| C-H | C=C[C](COC)OCC=CC(=O)OC + [H] | 338.6 |
| C-H | C=CC(COC)O[CH]C=CC(=O)OC + [H] | 322.7 |
| C-O | C=C[CH]COC + COC(=O)C=CC[O] | 301.6 |
| C-C | C=C[CH]OCC=CC(=O)OC + [CH2]OC | 286.7 |
| C-O | C=CC([O])COC + [CH2]C=CC(=O)OC | 283.3 |

C=C(C)c1ccc(-c2ccco2)cc1

| bond | radicals formed | bond dissociation enthalpy (kJ/mol) |
| --- | --- | --- |
| C-C | C=C(C)c1cc[c]cc1 + [c]1ccco1 | 536.6 |
| C-H | C=C(C)c1ccc(-c2c[c]co2)cc1 + [H] | 501.7 |
| C-H | C=C(C)c1ccc(-c2cc[c]o2)cc1 + [H] | 501.7 |
| C-H | C=C(C)c1ccc(-c2[c]cco2)cc1 + [H] | 500.5 |
| C-H | C=C(C)c1c[c]c(-c2ccco2)cc1 + [H] | 475.7 |
| C-C | C=[C]C + [c]1ccc(-c2ccco2)cc1 | 473.9 |
| C-H | C=C(C)c1[c]cc(-c2ccco2)cc1 + [H] | 468.1 |
| C-H | [CH]=C(C)c1ccc(-c2ccco2)cc1 + [H] | 466.6 |
| C-C | C=[C]c1ccc(-c2ccco2)cc1 + [CH3] | 383.7 |
| C-H | [CH2]C(=C)c1ccc(-c2ccco2)cc1 + [H] | 369.5 |

CN(C)[SiH2]OCc1ccc([N+](=O)[O-])cc1

| bond | radicals formed | bond dissociation enthalpy (kJ/mol) |
| --- | --- | --- |
| O-Si | CN(C)[SiH2] + [O]Cc1ccc([N+](=O)[O-])cc1 | 496.1 |
| C-H | CN(C)[SiH2]OCc1c[c]c([N+](=O)[O-])cc1 + [H] | 483.3 |
| C-H | CN(C)[SiH2]OCc1[c]cc([N+](=O)[O-])cc1 + [H] | 474.5 |
| C-C | [CH2]O[SiH2]N(C)C + O=[N+]([O-])c1cc[c]cc1 | 427.0 |
| N-Si | C[N]C + O=[N+]([O-])c1ccc(CO[SiH2])cc1 | 424.2 |
| Si-H | CN(C)[SiH]OCc1ccc([N+](=O)[O-])cc1 + [H] | 396.8 |
| C-H | [CH2]N(C)[SiH2]OCc1ccc([N+](=O)[O-])cc1 + [H] | 386.6 |
| C-N | [CH3] + C[N][SiH2]OCc1ccc([N+](=O)[O-])cc1 | 374.1 |
| C-H | CN(C)[SiH2]O[CH]c1ccc([N+](=O)[O-])cc1 + [H] | 344.7 |
| C-O | CN(C)[SiH2][O] + [CH2]c1ccc([N+](=O)[O-])cc1 | 338.2 |
| C-N | CN(C)[SiH2]OCc1cc[c]cc1 + O=[N+][O-] | 309.3 |

O=C(O)N(F)Oc1ccccc1

| bond | radicals formed | bond dissociation enthalpy (kJ/mol) |
| --- | --- | --- |
| C-H | O=C(O)N(F)Oc1[c]cccc1 + [H] | 482.8 |
| C-H | O=C(O)N(F)Oc1cc[c]cc1 + [H] | 476.0 |
| C-H | O=C(O)N(F)Oc1c[c]ccc1 + [H] | 473.8 |
| O-H | [O]C(=O)N(F)Oc1ccccc1 + [H] | 464.0 |
| C-O | O=[C]N(F)Oc1ccccc1 + [OH] | 454.7 |
| C-O | [O]N(F)C(=O)O + [c]1ccccc1 | 284.8 |
| C-N | O=[C]O + F[N]Oc1ccccc1 | 255.8 |
| F-N | O=C(O)[N]Oc1ccccc1 + [F] | 231.6 |
| N-O | O=C(O)[N]F + [O]c1ccccc1 | 130.3 |

O=C(O)C1CCC(C(F)(F)F)CC1

| bond | radicals formed | bond dissociation enthalpy (kJ/mol) |
| --- | --- | --- |
| C-F | O=C(O)C1CCC([C](F)F)CC1 + [F] | 535.1 |
| O-H | [O]C(=O)C1CCC(C(F)(F)F)CC1 + [H] | 458.6 |
| C-O | O=[C]C1CCC(C(F)(F)F)CC1 + [OH] | 457.9 |
| C-C | O=C(O)C1CC[CH]CC1 + F[C](F)F | 422.2 |
| C-H | O=C(O)C1C[CH]C(C(F)(F)F)CC1 + [H] | 419.1 |
| C-H | O=C(O)C1[CH]CC(C(F)(F)F)CC1 + [H] | 418.4 |
| C-H | O=C(O)C1CC[C](C(F)(F)F)CC1 + [H] | 418.1 |
| C-C | O=[C]O + FC(F)(F)C1CC[CH]CC1 | 384.0 |
| C-H | O=C(O)[C]1CCC(C(F)(F)F)CC1 + [H] | 382.1 |

C#CC=CNC(C=C)c1ccc(C)cc1

| bond | radicals formed | bond dissociation enthalpy (kJ/mol) |
| --- | --- | --- |
| C-C | [C]#C + [CH]=CNC(C=C)c1ccc(C)cc1 | 600.5 |
| C-H | [C]#CC=CNC(C=C)c1ccc(C)cc1 + [H] | 491.9 |
| C-H | C#CC=CNC(C=C)c1[c]cc(C)cc1 + [H] | 470.4 |
| C-H | C#CC=CNC(C=C)c1c[c]c(C)cc1 + [H] | 470.1 |
| C-H | [CH]=CC(NC=CC#C)c1ccc(C)cc1 + [H] | 468.3 |
| C-H | C#CC=[C]NC(C=C)c1ccc(C)cc1 + [H] | 457.9 |
| C-H | C#CC=CNC([C]=C)c1ccc(C)cc1 + [H] | 452.9 |
| C-N | [CH]=CC#C + C=CC([NH])c1ccc(C)cc1 | 443.2 |
| C-H | C#C[C]=CNC(C=C)c1ccc(C)cc1 + [H] | 438.4 |
| C-C | C#CC=CNC(C=C)c1cc[c]cc1 + [CH3] | 432.8 |
| C-H | C#CC=CNC(C=C)c1ccc([CH2])cc1 + [H] | 374.1 |
| N-H | C#CC=C[N]C(C=C)c1ccc(C)cc1 + [H] | 351.7 |
| C-C | C#CC=CN[CH]c1ccc(C)cc1 + [CH]=C | 336.1 |
| C-C | C#CC=CN[CH]C=C + Cc1cc[c]cc1 | 334.3 |
| C-H | C#CC=CN[C](C=C)c1ccc(C)cc1 + [H] | 311.7 |
| C-N | C#CC=C[NH] + C=C[CH]c1ccc(C)cc1 | 200.3 |

Cc1ccc(C2CC2)c(C=O)c1

| bond | radicals formed | bond dissociation enthalpy (kJ/mol) |
| --- | --- | --- |
| C-H | Cc1[c]c(C=O)c(C2CC2)cc1 + [H] | 473.5 |
| C-H | Cc1[c]cc(C2CC2)c(C=O)c1 + [H] | 469.8 |
| C-H | Cc1c[c]c(C2CC2)c(C=O)c1 + [H] | 468.4 |
| C-C | Cc1cc[c]c(C=O)c1 + [CH]1CC1 | 466.3 |
| C-H | Cc1ccc(C2[CH]C2)c(C=O)c1 + [H] | 455.8 |
| C-C | [CH3] + O=Cc1c[c]ccc1C1CC1 | 433.9 |
| C-C | Cc1c[c]c(C2CC2)cc1 + [CH]=O | 404.7 |
| C-H | Cc1ccc([C]2CC2)c(C=O)c1 + [H] | 402.0 |
| C-H | Cc1ccc(C2CC2)c([C]=O)c1 + [H] | 377.4 |
| C-H | [CH2]c1ccc(C2CC2)c(C=O)c1 + [H] | 376.1 |

FC(F)(F)c1ccc(C2CCN=N2)cc1

| bond | radicals formed | bond dissociation enthalpy (kJ/mol) |
| --- | --- | --- |
| C-F | [F] + F[C](F)c1ccc(C2CCN=N2)cc1 | 498.3 |
| C-H | FC(F)(F)c1[c]cc(C2CCN=N2)cc1 + [H] | 477.0 |
| C-H | FC(F)(F)c1c[c]c(C2CCN=N2)cc1 + [H] | 473.8 |
| C-C | F[C](F)F + [c]1ccc(C2CCN=N2)cc1 | 462.8 |
| C-H | FC(F)(F)c1ccc(C2[CH]CN=N2)cc1 + [H] | 413.2 |
| C-C | FC(F)(F)c1cc[c]cc1 + [CH]1CCN=N1 | 372.0 |
| C-H | FC(F)(F)c1ccc(C2C[CH]N=N2)cc1 + [H] | 361.0 |
| C-H | FC(F)(F)c1ccc([C]2CCN=N2)cc1 + [H] | 320.0 |